# Proton affinities, calculated (isolated molecules, 298.15 K, machine-learned potential, ±0.5 kcal/mol)

## Cc1ccc(C=CC(C=O)C2CCC2)cc1

ion formed: atom; proton affinity (kcal/mol)
Cc1ccc(C=CC(C=[OH+])C2CCC2)cc1: O; 202.6

## C#CC(O)C(=O)OCS(C)(=O)=O

C#CC(O)C(=[OH+])OCS(C)(=O)=O: O; 193.7
C#CC(O)C(=O)OCS(C)(=O)=[OH+]: O; 193.5
C#CC(O)C(=O)[OH+]CS(C)(=O)=O: O; 176.8

## COCCC(CCO)C(=O)O

COCCC(CCO)C(O)=[OH+]: O; 221.9
C[OH+]CCC(CCO)C(=O)O: O; 219.1